Deprotonation enthalpies (calculated, gas phase, 298.15 K, machine-learned potential, ±2 kJ/mol)

ClC1CNC(C#Cn2ccnn2)C1

ion formed: atom; deprotonation enthalpy (kJ/mol)
ClC1C[N-]C(C#Cn2ccnn2)C1: N; 1537.5

ClC1CNCCNC1

ClC1C[N-]CCNC1: N; 1583.5

ClCCOc1nnn[nH]1

ClCCOc1nnn[n-]1: N; 1363.9

ClCOc1nnn[nH]1

ClCOc1nnn[n-]1: N; 1355.6